Computed geometry and vibrations of OCc1cccc(CCC(F)(F)F)c1, C10H11F3O (isolated molecules, Å, at the energy minimum)

Vibrational wavenumbers, cm⁻¹: 17, 32, 35, 72, 105, 160, 185, 203, 244, 252, 339, 377, 388, 431, 447, 525, 544, 569, 573, 595, 671, 714, 752, 782, 799, 863, 912, 925, 948, 993, 1002, 1018, 1045, 1065, 1078, 1107, 1135, 1174, 1184, 1187, 1225, 1254, 1266, 1272, 1290, 1325, 1340, 1346, 1355, 1422, 1456, 1482, 1485, 1509, 1518, 1528, 1642, 1660, 3003, 3039, 3057, 3074, 3104, 3131, 3168, 3174, 3192, 3199, 3864
Zero-point energy: 5.321 eV
Entropy at 298.15 K (vibrations below 60 cm^-1 counted as 60): 485.9 J/(mol K)
Rotational constants (GHz): 1.229, 0.299, 0.257

25
OCc1cccc(CCC(F)(F)F)c1 C10H11F3O
H -0.817 -1.268 -1.708
F -1.077 -3.834 -1.402
H -1.574 0.183 0.209
C 1.818 1.994 -0.072
C 0.196 -1.211 -1.307
H 2.767 2.505 -0.149
H 1.432 -2.351 0.059
H 0.949 3.484 1.203
O -2.548 1.563 1.844
C -1.542 2.527 1.582
H -1.131 2.924 2.514
H -3.293 2.011 2.247
C -0.435 1.893 0.786
F 0.381 -4.696 -0.070
H 0.886 -1.317 -2.144
H -1.957 3.366 1.014
C 1.624 0.783 -0.730
C 0.404 0.120 -0.636
F 0.994 -3.925 -1.986
H -0.264 -2.271 0.527
C -0.620 0.686 0.124
C 0.795 2.545 0.686
C 0.412 -2.359 -0.322
H 2.423 0.353 -1.321
C 0.177 -3.704 -0.947